Isomers, calculated (gas phase, 298.15 K)

C6H12NOP (±1.7 kJ/mol):

isomer	enthalpy above the lowest of these (kJ/mol)
CP(C)C(=C=O)CCN	0
C=C[C@H](OC=N)P(C)C	31

C12H20O2S (±3 kJ/mol):

isomer	enthalpy above the lowest of these (kJ/mol)
O=C(O)[C@]12CCCCC[C@H]1CCCSC2	0
COC(=O)[C@]12CCCC[C@H]1CCSCC2	17
CC(=O)[C@H]1CC[C@H]2CO[C@@H](S)CC[C@@H]2C1	55
CC(C)(C)c1ccsc1[C@H](CO)CCO	89
C=C[C@]1(S(C)(=O)=O)CCC[C@H]2CCC[C@@H]21	104
CCO[C@H]1CCCC[C@H]2C[C@H](O)[C@]23S[C@H]13	207

C11H20N2OS (±1 kJ/mol):

isomer	enthalpy above the lowest of these (kJ/mol)
N[C@H]1CSCC[C@@H]2CCCC[C@]21/C=N/O	0
N[C@H]1CSCC[C@H]2CCCC[C@@]21/C=N/O	4
N[C@H]1CSCC[C@H]2CCCC[C@]21/C=N/O	6
N[C@H]1CSCC[C@H]2CCCC[C@]21/C=N\O	20

C8H14O3 (±0.9 kJ/mol):

isomer	enthalpy above the lowest of these (kJ/mol)
CC(C)/C=C/OCCC(=O)O	0
CC(C)/C=C\OCCC(=O)O	5

C12H15F2NO (±1.1 kJ/mol):

isomer	enthalpy above the lowest of these (kJ/mol)
COc1ccc(/C=C/N(C)CC(F)F)cc1	0
COc1ccc(/C=C\N(C)CC(F)F)cc1	15

C4H4F3NO2 (±1.9 kJ/mol):

isomer	enthalpy above the lowest of these (kJ/mol)
O=C1NC[C@H]1OC(F)(F)F	0
FC(F)(F)OC1=NCCO1	0

C17H23N3OS (±4 kJ/mol):

isomer	enthalpy above the lowest of these (kJ/mol)
CN(C)[C@H](CO)[C@@H]1CC[C@H](Cc2cccc3cncnc23)S1	0
CC[C@H]1CS[C@@H](N(N)Cc2cnc3ccccc3c2)C[C@H]1O	40
Cc1csc(C#C[C@H]2CC[C@H]3C[C@H](NN)N[C@@H](C=O)[C@@H]3C2)c1	213

C8H14O2 (±0.8 kJ/mol):

isomer	enthalpy above the lowest of these (kJ/mol)
O=C[C@H]1CCCC[C@@H]1CO	0
O=C[C@H]1CCCC[C@H]1CO	5